Calculated conformers (gas phase, atoms numbered as in the SMILES, hydrogens last, machine-learned potential, ±0.4 kJ/mol)

**C[S@](=O)[C@@H](C=O)c1ccccc1**

conformer	shape	ΔE (kJ/mol)
1	C1-S2-C4-C5 67°; S2-C4-C5-O6 -95°; S2-C4-C7-C8 -59°	0.0
2	C1-S2-C4-C5 -77°; S2-C4-C5-O6 19°; S2-C4-C7-C8 -100°	1.8
3	C1-S2-C4-C5 169°; S2-C4-C5-O6 121°; S2-C4-C7-C8 -64°	2.4
4	C1-S2-C4-C5 170°; S2-C4-C5-O6 -127°; S2-C4-C7-C8 124°	5.5
5	C1-S2-C4-C5 -67°; S2-C4-C5-O6 -58°; S2-C4-C7-C8 -94°	9.4

**C[S@](=O)[C@H](Cl)c1ccccc1**

conformer	shape	ΔE (kJ/mol)
1	C1-S2-C4-Cl5 -68°; S2-C4-C6-C7 -92°	0.0
2	C1-S2-C4-Cl5 62°; S2-C4-C6-C7 -72°	1.4
3	C1-S2-C4-Cl5 -178°; S2-C4-C6-C7 -110°	2.2

**C[S@](=O)[C@H](O)c1ccccc1**

conformer	shape	ΔE (kJ/mol)
1	C1-S2-C4-O5 72°; S2-C4-O5-H16 35°; S2-C4-C6-C7 109°; hydrogen bond O5-H···O3 1.99 Å	0.0
2	C1-S2-C4-O5 157°; S2-C4-O5-H16 -39°; S2-C4-C6-C7 -103°; hydrogen bond O5-H···O3 2.05 Å	15.3
3	C1-S2-C4-O5 -59°; S2-C4-O5-H16 -142°; S2-C4-C6-C7 -99°	23.7

**C[S@](=O)[C@@H](O)c1ccccc1**

conformer	shape	ΔE (kJ/mol)
1	C1-S2-C4-O5 161°; S2-C4-O5-H16 -45°; S2-C4-C6-C7 -72°; hydrogen bond O5-H···O3 2.19 Å	0.0
2	C1-S2-C4-O5 76°; S2-C4-O5-H16 29°; S2-C4-C6-C7 -96°; hydrogen bond O5-H···O3 1.90 Å	0.0
3	C1-S2-C4-O5 -73°; S2-C4-O5-H16 -64°; S2-C4-C6-C7 69°	9.9
4	C1-S2-C4-O5 -69°; S2-C4-O5-H16 -168°; S2-C4-C6-C7 -103°	14.9
5	C1-S2-C4-O5 -74°; S2-C4-O5-H16 81°; S2-C4-C6-C7 66°	20.4

**C[S@](=O)[C@H](OC(F)(F)F)c1ccccc1**

conformer	shape	ΔE (kJ/mol)
1	C1-S2-C4-O5 55°; S2-C4-O5-C6 127°; C4-O5-C6-F7 -61°; S2-C4-C10-C11 -67°	0.0
2	C1-S2-C4-O5 -65°; S2-C4-O5-C6 140°; C4-O5-C6-F7 177°; S2-C4-C10-C11 -87°	0.5
3	C1-S2-C4-O5 -176°; S2-C4-O5-C6 109°; C4-O5-C6-F7 -179°; S2-C4-C10-C11 -107°	2.7
4	C1-S2-C4-O5 51°; S2-C4-O5-C6 85°; C4-O5-C6-F7 140°; S2-C4-C10-C11 -66°	7.9
5	C1-S2-C4-O5 -51°; S2-C4-O5-C6 -84°; C4-O5-C6-F7 167°; S2-C4-C10-C11 -142°	16.9

**C[S@](=O)[C@@H](OC(F)(F)F)c1ccccc1**

conformer	shape	ΔE (kJ/mol)
1	C1-S2-C4-O5 -69°; S2-C4-O5-C6 -114°; C4-O5-C6-F7 -60°; S2-C4-C10-C11 -107°	0.0
2	C1-S2-C4-O5 180°; S2-C4-O5-C6 -138°; C4-O5-C6-F7 63°; S2-C4-C10-C11 -66°	6.2
3	C1-S2-C4-O5 55°; S2-C4-O5-C6 -144°; C4-O5-C6-F7 62°; S2-C4-C10-C11 -74°	8.6
4	C1-S2-C4-O5 -177°; S2-C4-O5-C6 -86°; C4-O5-C6-F7 -31°; S2-C4-C10-C11 -66°	15.2
5	C1-S2-C4-O5 164°; S2-C4-O5-C6 84°; C4-O5-C6-F7 72°; S2-C4-C10-C11 137°	22.9